Computed electron affinities of radicals (gas phase, 298.15 K, from a machine-learned potential, ±0.5 kcal/mol):

radical	anion	electron affinity (kcal/mol)
C[N]C1CCCCC1	C[N-]C1CCCCC1	17.6
C[N]C1CCCCC1F	C[N-]C1CCCCC1F	24.1
C[N]C1CCCCCO1	C[N-]C1CCCCCO1	29.9
C[N]C1CCCCN1	C[N-]C1CCCCN1	21.2
CNC1CCCC[N]1	CNC1CCCC[N-]1	21.3
C[N]C1CCCCO1	C[N-]C1CCCCO1	29.0